Reaction enthalpies from bond strengths, calculated (isolated molecules, 298.15 K, bond dissociation enthalpies in kJ/mol, ±2 kJ/mol)

COC(O)C(=O)OCC(F)(F)F + hydrogen fluoride (F) -> COC(O)F + O=COCC(F)(F)F: ΔH 12 kJ/mol
  broken: C-C in COC(O)C(=O)OCC(F)(F)F 376, F-H in hydrogen fluoride (F) 570
  formed: C-F in COC(O)F 514, C-H in O=COCC(F)(F)F 420

COC(O)C(=O)OCCO + ammonia (N) -> hydroxylamine (NO) + COCC(=O)OCCO: ΔH 195 kJ/mol
  broken: O-C in COC(O)C(=O)OCCO 377, N-H in ammonia (N) 449
  formed: O-N in hydroxylamine (NO) 266, C-H in COCC(=O)OCCO 365

COC(O)C(=O)OCCc1ccccc1 + chlorine (ClCl) -> COC(O)C(=O)OC(Cl)Cc1ccccc1 + hydrogen chloride (Cl): ΔH -121 kJ/mol
  broken: C-H in COC(O)C(=O)OCCc1ccccc1 417, Cl-Cl in chlorine (ClCl) 242
  formed: C-Cl in COC(O)C(=O)OC(Cl)Cc1ccccc1 349, H-Cl in hydrogen chloride (Cl) 431

COC(O)C(=O)OCCl + hydrogen chloride (Cl) -> O=C(OCCl)C(O)Cl + methanol (CO): ΔH 21 kJ/mol
  broken: C-O in COC(O)C(=O)OCCl 314, Cl-H in hydrogen chloride (Cl) 431
  formed: C-Cl in O=C(OCCl)C(O)Cl 286, O-H in methanol (CO) 438